# Calculated electron affinities of radicals (isolated molecules, 298.15 K, from a machine-learned potential, ±0.02 eV)

radical,anion,electron affinity (eV)
CC(C)c1cccc([N]CC=O)c1,CC(C)c1cccc([N-]CC=O)c1,2.094
CC(C)c1cccc(N[CH]C=O)c1,CC(C)c1cccc(N[CH-]C=O)c1,1.540
CC(C)c1cccc([N]CN(C)C)c1,CC(C)c1cccc([N-]CN(C)C)c1,1.742
CC(C)c1cccc([N]CO)c1,CC(C)c1cccc([N-]CO)c1,1.903
CC(C)c1cccc(NC[O])c1,CC(C)c1cccc(NC[O-])c1,2.448
CC(C)c1cccc([N]CS(C)(=O)=O)c1,CC(C)c1cccc([N-]CS(C)(=O)=O)c1,2.359
CC(C)c1cccc(N[CH]S(C)(=O)=O)c1,CC(C)c1cccc(N[CH-]S(C)(=O)=O)c1,1.794
[CH2]S(=O)(=O)CNc1cccc(C(C)C)c1,[CH2-]S(=O)(=O)CNc1cccc(C(C)C)c1,2.465
CC(C)c1cccc([N]CS)c1,CC(C)c1cccc([N-]CS)c1,2.024
CC(C)c1cccc(NC[S])c1,CC(C)c1cccc(NC[S-])c1,2.462